## Bond dissociation enthalpy by substituent, calculated (gas phase, 298.15 K, from a machine-learned potential, ±0.6 kcal/mol)

substituent,molecule,product,bond dissociation enthalpy (kcal/mol)
cyclopropyl,CC(CC1CC1)S(C)(=O)=O,C[C](CC1CC1)S(C)(=O)=O + [H],96.1
cyano,CC(CC#N)S(C)(=O)=O,C[C](CC#N)S(C)(=O)=O + [H],98.2
chloro,CC(CCl)S(C)(=O)=O,C[C](CCl)S(C)(=O)=O + [H],95.7
ethynyl,C#CCC(C)S(C)(=O)=O,C#CC[C](C)S(C)(=O)=O + [H],97.7
carbamoyl,CC(CC(N)=O)S(C)(=O)=O,C[C](CC(N)=O)S(C)(=O)=O + [H],95.3
bromo,CC(CBr)S(C)(=O)=O,C[C](CBr)S(C)(=O)=O + [H],93.9
trifluoromethyl,CC(CC(F)(F)F)S(C)(=O)=O,C[C](CC(F)(F)F)S(C)(=O)=O + [H],96.3
methylsulfonyl,CC(CS(C)(=O)=O)S(C)(=O)=O,C[C](CS(C)(=O)=O)S(C)(=O)=O + [H],94.3
vinyl,C=CCC(C)S(C)(=O)=O,C=CC[C](C)S(C)(=O)=O + [H],96.9
tert-butyl,CC(CC(C)(C)C)S(C)(=O)=O,C[C](CC(C)(C)C)S(C)(=O)=O + [H],95.2
methylthio,CSCC(C)S(C)(=O)=O,CSC[C](C)S(C)(=O)=O + [H],94.9
fluoro,CC(CF)S(C)(=O)=O,C[C](CF)S(C)(=O)=O + [H],98.9

substituent,molecule,product,bond dissociation enthalpy (kcal/mol)
acetyl,CSc1cccc(CCC(C)=O)c1,CSc1cccc([CH]CC(C)=O)c1 + [H],89.2
methyl,CCCc1cccc(SC)c1,CC[CH]c1cccc(SC)c1 + [H],87.9
bromo,CSc1cccc(CCBr)c1,CSc1cccc([CH]CBr)c1 + [H],86.4
aminomethyl,CSc1cccc(CCCN)c1,CSc1cccc([CH]CCN)c1 + [H],88.0
dimethylamino,CSc1cccc(CCN(C)C)c1,CSc1cccc([CH]CN(C)C)c1 + [H],87.1
benzyl,CSc1cccc(CCCc2ccccc2)c1,CSc1cccc([CH]CCc2ccccc2)c1 + [H],88.9
methylsulfonyl,CSc1cccc(CCS(C)(=O)=O)c1,CSc1cccc([CH]CS(C)(=O)=O)c1 + [H],88.4
acetoxy,CSc1cccc(CCOC(C)=O)c1,CSc1cccc([CH]COC(C)=O)c1 + [H],91.2
cyclopropyl,CSc1cccc(CCC2CC2)c1,CSc1cccc([CH]CC2CC2)c1 + [H],88.6
ethynyl,C#CCCc1cccc(SC)c1,C#CC[CH]c1cccc(SC)c1 + [H],89.7
hydroxymethyl,CSc1cccc(CCCO)c1,CSc1cccc([CH]CCO)c1 + [H],88.9
carboxy,CSc1cccc(CCC(=O)O)c1,CSc1cccc([CH]CC(=O)O)c1 + [H],88.8

substituent,molecule,product,bond dissociation enthalpy (kcal/mol)
2-oxopropyl,CC(=O)CC(C#N)Cc1ccc(C)cc1,CC(=O)C[CH]Cc1ccc(C)cc1 + [C]#N,120.0
hydroxy,Cc1ccc(CC(O)C#N)cc1,Cc1ccc(C[CH]O)cc1 + [C]#N,114.3
H,Cc1ccc(CCC#N)cc1,[CH2]Cc1ccc(C)cc1 + [C]#N,121.5
hydroxymethyl,Cc1ccc(CC(C#N)CO)cc1,Cc1ccc(C[CH]CO)cc1 + [C]#N,120.8
amino,Cc1ccc(CC(N)C#N)cc1,Cc1ccc(C[CH]N)cc1 + [C]#N,112.8
4-fluorophenyl,Cc1ccc(CC(C#N)c2ccc(F)cc2)cc1,Cc1ccc(C[CH]c2ccc(F)cc2)cc1 + [C]#N,108.7
tert-butyl,Cc1ccc(CC(C#N)C(C)(C)C)cc1,Cc1ccc(C[CH]C(C)(C)C)cc1 + [C]#N,120.8